# Bond dissociation enthalpy by substituent (calculated, gas phase, 298.15 K, ±0.02 eV)

| substituent | molecule | product | bond dissociation enthalpy (eV) |
| --- | --- | --- | --- |
| carbamoyl | NC(=O)CCCCCCc1ccccc1 | NC(=O)CCC[CH]CCc1ccccc1 + [H] | 4.171 |
| trifluoromethyl | FC(F)(F)CCCCCCc1ccccc1 | FC(F)(F)CCC[CH]CCc1ccccc1 + [H] | 4.197 |
| aminomethyl | NCCCCCCCc1ccccc1 | NCCCC[CH]CCc1ccccc1 + [H] | 4.199 |
| phenyl | c1ccc(CCCCCCc2ccccc2)cc1 | [CH](CCCc1ccccc1)CCc1ccccc1 + [H] | 4.218 |
| acetyl | CC(=O)CCCCCCc1ccccc1 | CC(=O)CCC[CH]CCc1ccccc1 + [H] | 4.227 |
| hydroxy | OCCCCCCc1ccccc1 | OCCC[CH]CCc1ccccc1 + [H] | 4.230 |
| methylthio | CSCCCCCCc1ccccc1 | CSCCC[CH]CCc1ccccc1 + [H] | 4.234 |
| acetamido | CC(=O)NCCCCCCc1ccccc1 | CC(=O)NCCC[CH]CCc1ccccc1 + [H] | 4.236 |
| bromo | BrCCCCCCc1ccccc1 | BrCCC[CH]CCc1ccccc1 + [H] | 4.239 |
| nitro | O=[N+]([O-])CCCCCCc1ccccc1 | O=[N+]([O-])CCC[CH]CCc1ccccc1 + [H] | 4.240 |
| dimethylamino | CN(C)CCCCCCc1ccccc1 | CN(C)CCC[CH]CCc1ccccc1 + [H] | 4.246 |
| amino | NCCCCCCc1ccccc1 | NCCC[CH]CCc1ccccc1 + [H] | 4.246 |
| ethynyl | C#CCCCCCCc1ccccc1 | C#CCCC[CH]CCc1ccccc1 + [H] | 4.247 |
| methylsulfonyl | CS(=O)(=O)CCCCCCc1ccccc1 | CS(=O)(=O)CCC[CH]CCc1ccccc1 + [H] | 4.252 |
| chloro | ClCCCCCCc1ccccc1 | ClCCC[CH]CCc1ccccc1 + [H] | 4.281 |
| ethyl | CCCCCCCCc1ccccc1 | CCCCC[CH]CCc1ccccc1 + [H] | 4.288 |
| hydroxymethyl | OCCCCCCCc1ccccc1 | OCCCC[CH]CCc1ccccc1 + [H] | 4.291 |
| methyl | CCCCCCCc1ccccc1 | CCCC[CH]CCc1ccccc1 + [H] | 4.293 |
| cyclopropyl | c1ccc(CCCCCCC2CC2)cc1 | [CH](CCCC1CC1)CCc1ccccc1 + [H] | 4.294 |
| tert-butyl | CC(C)(C)CCCCCCc1ccccc1 | CC(C)(C)CCC[CH]CCc1ccccc1 + [H] | 4.294 |

| substituent | molecule | product | bond dissociation enthalpy (eV) |
| --- | --- | --- | --- |
| methylsulfonyl | CS(=O)(=O)CCC[N+](=O)[O-] | CS(=O)(=O)C[CH]C[N+](=O)[O-] + [H] | 4.223 |
| tert-butyl | CC(C)(C)CCC[N+](=O)[O-] | CC(C)(C)C[CH]C[N+](=O)[O-] + [H] | 4.274 |
| isopropyl | CC(C)CCC[N+](=O)[O-] | CC(C)C[CH]C[N+](=O)[O-] + [H] | 4.291 |
| H | CCC[N+](=O)[O-] | C[CH]C[N+](=O)[O-] + [H] | 4.302 |
| dimethylamino | CN(C)CCC[N+](=O)[O-] | CN(C)C[CH]C[N+](=O)[O-] + [H] | 4.308 |
| methyl | CCCC[N+](=O)[O-] | CC[CH]C[N+](=O)[O-] + [H] | 4.314 |
| 2-oxopropyl | CC(=O)CCCC[N+](=O)[O-] | CC(=O)CC[CH]C[N+](=O)[O-] + [H] | 4.315 |
| 2-hydroxyethyl | O=[N+]([O-])CCCCCO | O=[N+]([O-])C[CH]CCCO + [H] | 4.319 |
| vinyl | C=CCCC[N+](=O)[O-] | C=CC[CH]C[N+](=O)[O-] + [H] | 4.327 |
| benzyl | O=[N+]([O-])CCCCc1ccccc1 | O=[N+]([O-])C[CH]CCc1ccccc1 + [H] | 4.328 |
| propynyl | CC#CCCC[N+](=O)[O-] | CC#CC[CH]C[N+](=O)[O-] + [H] | 4.337 |
| chloro | O=[N+]([O-])CCCCl | O=[N+]([O-])C[CH]CCl + [H] | 4.339 |
| cyano | N#CCCC[N+](=O)[O-] | N#CC[CH]C[N+](=O)[O-] + [H] | 4.340 |
| carbamoyl | NC(=O)CCC[N+](=O)[O-] | NC(=O)C[CH]C[N+](=O)[O-] + [H] | 4.340 |
| propargyl | C#CCCCC[N+](=O)[O-] | C#CCC[CH]C[N+](=O)[O-] + [H] | 4.348 |
| trifluoromethyl | O=[N+]([O-])CCCC(F)(F)F | O=[N+]([O-])C[CH]CC(F)(F)F + [H] | 4.350 |
| methoxy | COCCC[N+](=O)[O-] | COC[CH]C[N+](=O)[O-] + [H] | 4.352 |
| formyl | O=CCCC[N+](=O)[O-] | O=CC[CH]C[N+](=O)[O-] + [H] | 4.353 |
| acetamido | CC(=O)NCCC[N+](=O)[O-] | CC(=O)NC[CH]C[N+](=O)[O-] + [H] | 4.356 |
| fluoro | O=[N+]([O-])CCCF | O=[N+]([O-])C[CH]CF + [H] | 4.371 |

| substituent | molecule | product | bond dissociation enthalpy (eV) |
| --- | --- | --- | --- |
| ethyl | CCCNC(=O)NCS(C)(=O)=O | CCCNC(=O)[N]CS(C)(=O)=O + [H] | 4.543 |
| tert-butyl | CC(C)(C)CNC(=O)NCS(C)(=O)=O | CC(C)(C)CNC(=O)[N]CS(C)(=O)=O + [H] | 4.550 |
| benzyl | CS(=O)(=O)CNC(=O)NCCc1ccccc1 | CS(=O)(=O)C[N]C(=O)NCCc1ccccc1 + [H] | 4.551 |
| H | CNC(=O)NCS(C)(=O)=O | CNC(=O)[N]CS(C)(=O)=O + [H] | 4.556 |
| methyl | CCNC(=O)NCS(C)(=O)=O | CCNC(=O)[N]CS(C)(=O)=O + [H] | 4.558 |
| methylthio | CSCNC(=O)NCS(C)(=O)=O | CSCNC(=O)[N]CS(C)(=O)=O + [H] | 4.559 |
| phenyl | CS(=O)(=O)CNC(=O)NCc1ccccc1 | CS(=O)(=O)C[N]C(=O)NCc1ccccc1 + [H] | 4.560 |
| cyclopropyl | CS(=O)(=O)CNC(=O)NCC1CC1 | CS(=O)(=O)C[N]C(=O)NCC1CC1 + [H] | 4.569 |
| methoxycarbonyl | COC(=O)CNC(=O)NCS(C)(=O)=O | COC(=O)CNC(=O)[N]CS(C)(=O)=O + [H] | 4.574 |
| vinyl | C=CCNC(=O)NCS(C)(=O)=O | C=CCNC(=O)[N]CS(C)(=O)=O + [H] | 4.575 |
| methylsulfonyl | CS(=O)(=O)CNC(=O)NCS(C)(=O)=O | CS(=O)(=O)C[N]C(=O)NCS(C)(=O)=O + [H] | 4.599 |
| acetyl | CC(=O)CNC(=O)NCS(C)(=O)=O | CC(=O)CNC(=O)[N]CS(C)(=O)=O + [H] | 4.600 |
| carboxy | CS(=O)(=O)CNC(=O)NCC(=O)O | CS(=O)(=O)C[N]C(=O)NCC(=O)O + [H] | 4.603 |
| cyano | CS(=O)(=O)CNC(=O)NCC#N | CS(=O)(=O)C[N]C(=O)NCC#N + [H] | 4.619 |
| bromo | CS(=O)(=O)CNC(=O)NCBr | CS(=O)(=O)C[N]C(=O)NCBr + [H] | 4.620 |
| fluoro | CS(=O)(=O)CNC(=O)NCF | CS(=O)(=O)C[N]C(=O)NCF + [H] | 4.635 |
| acetoxy | CC(=O)OCNC(=O)NCS(C)(=O)=O | CC(=O)OCNC(=O)[N]CS(C)(=O)=O + [H] | 4.638 |
| dimethylamino | CN(C)CNC(=O)NCS(C)(=O)=O | CN(C)CNC(=O)[N]CS(C)(=O)=O + [H] | 4.682 |
| methoxy | COCNC(=O)NCS(C)(=O)=O | COCNC(=O)[N]CS(C)(=O)=O + [H] | 4.703 |
| aminomethyl | CS(=O)(=O)CNC(=O)NCCN | CS(=O)(=O)C[N]C(=O)NCCN + [H] | 4.704 |